## Enthalpies of isomers, calculated (isolated molecules, 298.15 K)

### C9H15Br (±0.8 kJ/mol)

isomer	ΔH relative to the lowest isomer listed (kJ/mol)
C[C@H]1[C@H]2CCC[C@H]2C[C@@H]1Br	0
C[C@H]1[C@H]2CCC[C@H]2C[C@H]1Br	8
C[C@H]1[C@@H]2CCC[C@H]2C[C@@H]1Br	34
C[C@H]1[C@@H]2CCC[C@H]2C[C@H]1Br	40

### C9H11FSi (±0.9 kJ/mol)

isomer	ΔH relative to the lowest isomer listed (kJ/mol)
Fc1ccc([C@H]2C[C@@H]2[SiH3])cc1	0
Fc1ccc([C@H]2C[C@H]2[SiH3])cc1	3

### C12H21OPS (±3 kJ/mol)

isomer	ΔH relative to the lowest isomer listed (kJ/mol)
CC(=O)[C@]12CC[C@H]1[C@@H](S)CC[C@@H]2P(C)C	0
C#CO[C@H]1CSC[C@@H]1[P@@](C)CC(C)(C)C	184

### C15H14N2O (±1.2 kJ/mol)

isomer	ΔH relative to the lowest isomer listed (kJ/mol)
Nc1ccc(/C=C/C(=O)Cc2ccncc2)cc1	0
Nc1ccc(/C=C\C(=O)Cc2ccncc2)cc1	15

### C8H17NO (±0.8 kJ/mol)

isomer	ΔH relative to the lowest isomer listed (kJ/mol)
CN(C)[C@H]1CCCC[C@@H]1O	0
CN(C)[C@H]1CCCC[C@H]1O	5

### C11H15NO2 (±3 kJ/mol)

isomer	ΔH relative to the lowest isomer listed (kJ/mol)
N[C@H](CCC(=O)O)Cc1ccccc1	0
CC(=O)O[C@H](C)Cc1ccc(N)cc1	4
CC[C@H](CO)NC(=O)c1ccccc1	30
COc1ccc(CCCC(N)=O)cc1	46
CN(C)CCc1cccc(C(=O)O)c1	52
COC(=O)[C@H](CN)Cc1ccccc1	55
CN(CCO)C(=O)Cc1ccccc1	66
CC(C)(C)[C@H]1NC(=O)[C@@H]1c1ccco1	132
CC(C)(C)[C@H]1C(=O)N[C@@H]1c1ccco1	133
COCCC(=N)OCc1ccccc1	156
C[C@H](CC[N+](=O)[O-])Cc1ccccc1	302
C#C[C@H]1CCC[C@H]2CCC[C@]21[N+](=O)[O-]	443

### C7H12N2O2S (±0.9 kJ/mol)

isomer	ΔH relative to the lowest isomer listed (kJ/mol)
N[C@]1([N+](=O)[O-])C[C@H]2CCSC[C@H]21	0
N[C@]1([N+](=O)[O-])C[C@@H]2CCSC[C@@H]21	7
N[C@]1([N+](=O)[O-])C[C@H]2CCSC[C@@H]21	12
N[C@]1([N+](=O)[O-])C[C@@H]2CCSC[C@H]21	18

### C13H19N3O2S (±1.2 kJ/mol)

isomer	ΔH relative to the lowest isomer listed (kJ/mol)
O=S(=O)(C1CCCC1)[C@H]1C[C@@H]2Cc3[nH]nnc3C[C@@H]21	0
O=S(=O)(C1CCCC1)[C@H]1C[C@H]2Cc3[nH]nnc3C[C@@H]21	13
O=S(=O)(C1CCCC1)[C@H]1C[C@H]2Cc3[nH]nnc3C[C@H]21	15
O=S(=O)(C1CCCC1)[C@H]1C[C@@H]2Cc3[nH]nnc3C[C@H]21	20